Computed electron affinities of radicals (isolated molecules, 298.15 K, ±0.4 kcal/mol):

{"radical": "CC([NH])c1ccncc1", "anion": "CC([NH-])c1ccncc1", "electron_affinity_kcal_per_mol": 31.5}
{"radical": "CC[C](N)C#N", "anion": "CC[C-](N)C#N", "electron_affinity_kcal_per_mol": 19.9}
{"radical": "CCC([NH])C#N", "anion": "CCC([NH-])C#N", "electron_affinity_kcal_per_mol": 38.1}
{"radical": "CCC([NH])CC(F)(F)F", "anion": "CCC([NH-])CC(F)(F)F", "electron_affinity_kcal_per_mol": 29.9}